# Electron affinities of radicals, computed (isolated molecules, 298.15 K, ±0.02 eV)

radical	anion	electron affinity (eV)
O=C([CH]CF)NCBr	O=C([CH-]CF)NCBr	2.477
O=C([N]C[N+](=O)[O-])C(CCl)C1CC1	O=C([N-]C[N+](=O)[O-])C(CCl)C1CC1	3.851
COC(=O)C=CC([O])CCO	COC(=O)C=CC([O-])CCO	3.025
Cc1cccc(C(=O)[N]CC(=O)O)c1	Cc1cccc(C(=O)[N-]CC(=O)O)c1	3.807
Cc1cccc(C(=O)N[CH]C(=O)O)c1	Cc1cccc(C(=O)N[CH-]C(=O)O)c1	1.873
Cc1cccc(C(=O)NCC([O])=O)c1	Cc1cccc(C(=O)NCC(=O)[O-])c1	4.112
[O]COCF	[O-]COCF	2.675
[C]#CCC(=O)OC(C=C)c1ccc(Cl)cc1	[C-]#CCC(=O)OC(C=C)c1ccc(Cl)cc1	3.457
C#C[CH]C(=O)OC(C=C)c1ccc(Cl)cc1	C#C[CH-]C(=O)OC(C=C)c1ccc(Cl)cc1	2.324
CN(C)[C](N)C(=O)NCS(C)(=O)=O	CN(C)[C-](N)C(=O)NCS(C)(=O)=O	1.550
CN(C)C([NH])C(=O)NCS(C)(=O)=O	CN(C)C([NH-])C(=O)NCS(C)(=O)=O	2.085
CN(C)C(N)C(=O)[N]CS(C)(=O)=O	CN(C)C(N)C(=O)[N-]CS(C)(=O)=O	3.617
CN(C)C(N)C(=O)N[CH]S(C)(=O)=O	CN(C)C(N)C(=O)N[CH-]S(C)(=O)=O	2.007
[CH2]S(=O)(=O)CNC(=O)C(N)N(C)C	[CH2-]S(=O)(=O)CNC(=O)C(N)N(C)C	2.472
[NH]c1ccc(N)c(CO)c1	[NH-]c1ccc(N)c(CO)c1	1.411
Nc1ccc(N)c(C[O])c1	Nc1ccc(N)c(C[O-])c1	2.405